# Reaction enthalpies from bond strengths (calculated, gas phase, 298.15 K, bond dissociation enthalpies in kcal/mol, from a machine-learned potential, ±0.5 kcal/mol)

CS(=O)C=CC1CC1 + S → SC1CC1 + C=CS(C)=O; broken C-C in CS(=O)C=CC1CC1 111.8, S-H in S 90.9; formed C-S in SC1CC1 83.5, C-H in C=CS(C)=O 110.6; ΔH 202.7 - 194.1 = 8.6 kcal/mol

CS(=O)C=CCN + OO → CS(=O)C=C(O)CN + O; broken C-H in CS(=O)C=CCN 107.0, O-O in OO 50.1; formed C-O in CS(=O)C=C(O)CN 114.2, H-O in O 118.6; ΔH 157.1 - 232.8 = -75.7 kcal/mol

CS(=O)C=CN + OO → CS(=O)C=CO + NO; broken C-N in CS(=O)C=CN 106.2, O-O in OO 50.1; formed C-O in CS(=O)C=CO 114.8, N-O in NO 63.6; ΔH 156.3 - 178.4 = -22.1 kcal/mol